Computed reaction thermochemistry (gas phase, 298.15 K, ±1.8 to 4 kJ/mol)

| reaction | type | heat of reaction (kJ/mol) | ΔG (kJ/mol) |
| --- | --- | --- | --- |
| C=CCOC(=O)Cc1ccc(C#N)cc1 + chlorine, ClCl → C=CCOC(=O)C(Cl)c1ccc(C#N)cc1 + hydrogen chloride, Cl | chlorination of a saturated carbon | -103 | -101 |
| C=CCOC(=O)Cc1ccc(C#N)cc1 + hydrogen chloride, Cl → CC(Cl)COC(=O)Cc1ccc(C#N)cc1 | addition of hydrogen chloride to the C=C bond | -76 | -30 |
| C=CCOC(=O)Cc1ccc(C#N)cc1 + hydrogen bromide, Br → CC(Br)COC(=O)Cc1ccc(C#N)cc1 | addition of hydrogen bromide to the C=C bond | -84 | -37 |
| C=CCOC(=O)Cc1ccc(C#N)cc1 + chlorine, ClCl → C=CC(Cl)OC(=O)Cc1ccc(C#N)cc1 + hydrogen chloride, Cl | chlorination of a saturated carbon | -122 | -119 |
| CCN(C)C(=O)C[N+](=O)[O-] + methane, C → ethane, CC + CN(C)C(=O)C[N+](=O)[O-] | exchange of groups with methane | 19 | 14 |
| CCN(C)C(=O)C[N+](=O)[O-] + chlorine, ClCl → CN(CCCl)C(=O)C[N+](=O)[O-] + hydrogen chloride, Cl | chlorination of a saturated carbon | -115 | -112 |
| CCN(C)C(=O)C[N+](=O)[O-] + 3 hydrogen, [H][H] → CCN(C)C(=O)CN + 2 water, O | reduction of the nitro group with hydrogen | -448 | -438 |
| CCN(C)C(=O)C[N+](=O)[O-] + methane, C → CCN(C)C(C)=O + nitromethane, C[N+](=O)[O-] | exchange of groups with methane | 0 | -14 |
| C#CCC(=C)C + hydrogen chloride, Cl → C#CCC(C)(C)Cl | addition of hydrogen chloride to the C=C bond | -76 | -29 |
| C#CCC(=C)C + methane, C → acetylene, C#C + C=C(C)CC | exchange of groups with methane | 29 | 29 |
| C#CCC(=C)C + hydrogen, [H][H] → C#CCC(C)C | hydrogenation of the C=C bond | -122 | -85 |
| C#CCC(=C)C + hydrogen chloride, Cl → C#CCC(C)CCl | addition of hydrogen chloride to the C=C bond | -59 | -13 |
| C=Cc1ncc(CC)cn1 + chlorine, ClCl → C=Cc1ncc(C(C)Cl)cn1 + hydrogen chloride, Cl | chlorination of a saturated carbon | -122 | -118 |
| C=Cc1ncc(CC)cn1 + methane, C → C=Cc1ncc(C)cn1 + ethane, CC | exchange of groups with methane | 11 | 6 |
| C=Cc1ncc(CC)cn1 + hydrogen bromide, Br → CCc1cnc(C(C)Br)nc1 | addition of hydrogen bromide to the C=C bond | -66 | -21 |
| C=Cc1ncc(CC)cn1 + chlorine, ClCl → C=Cc1ncc(CCCl)cn1 + hydrogen chloride, Cl | chlorination of a saturated carbon | -117 | -115 |